Computed isomers (gas phase, 298.15 K)

**C7H9NO3 (±0.9 kJ/mol)**

isomer,ΔH relative to the lowest isomer listed (kJ/mol)
C=C/C=C(/C(N)=O)C(=O)OC,2.0
C=C/C=C(\C(N)=O)C(=O)OC,0.0

**C11H20N2 (±2 kJ/mol)**

isomer,ΔH relative to the lowest isomer listed (kJ/mol)
C=CN[C@@]1(CC)CC[C@H]2CCN[C@H]21,126.8
C1C[C@@H]2[C@H]3CCNC[C@@H]3CN[C@@H]2C1,81.7
CC(C)(C)c1c[nH]c(C(C)(C)C)n1,0.0